Computed tautomers (gas phase, 298.15 K, from a machine-learned potential, ±1.5 kJ/mol)

| tautomer A | tautomer B | ΔH (A to B) (kJ/mol) | ΔG (A to B) (kJ/mol) | B at equilibrium (%) |
| --- | --- | --- | --- | --- |
| COC(=O)CC1CC1 | COC(O)=CC1CC1 | 103.3 | 106.4 | <1 |
| O=Cc1ccc2cc[nH]c2c1 | O=CC1C=CC2=CC=NC2=C1 | 155.8 | 152.3 | <1 |
| O=Cc1ccc2cc[nH]c2c1 | O=Cc1ccc2c(c1)N=CC2 | 43.7 | 43.4 | <1 |
| O=Cc1ccc2cc[nH]c2c1 | OC=c1ccc2c(c1)N=CC=2 | 127.8 | 127.8 | <1 |
| CSc1cc(S)[nH]n1 | CSC1=NNC(=S)C1 | 19.3 | 21.3 | <1 |
| CSc1cc(S)[nH]n1 | CSC1=NN=C(S)C1 | 54.7 | 55.6 | <1 |
| CSc1cc(S)[nH]n1 | CSc1cc(=S)[nH][nH]1 | 51.5 | 53.2 | <1 |
| CSc1cc(S)[nH]n1 | CSc1cc(S)n[nH]1 | 5.8 | 2.2 | 29 |